## Computed enthalpies of isomers (gas phase, 298.15 K)

### C8H4F3NO2S (±0.7 kcal/mol)

isomer	relative enthalpy (kcal/mol)
FC(F)(F)Oc1cc(-c2cccs2)on1	0.0
FC(F)(F)Oc1cc(-c2cccs2)no1	1.0

### C14H19NO2 (±0.3 kcal/mol)

isomer	relative enthalpy (kcal/mol)
COC1(/C=N/c2cccc(O)c2)CCCCC1	0.0
COC1(/C=N\c2cccc(O)c2)CCCCC1	5.0